**Calculated isomers of C3H5ClO (isolated molecules, 298.15 K, from a machine-learned potential, ±1 kJ/mol)**

isomer: ΔH relative to the lowest isomer listed (kJ/mol)
C/C(O)=C/Cl: 0.0
OC/C=C/Cl: 48.8